Geometry of COC(=O)COC(=O)c1cccc(CN)c1, C11H13NO4, calculated (gas phase, Å, at the energy minimum)

Rotational constants (GHz): 1.510, 0.207, 0.195

29
COC(=O)COC(=O)c1cccc(CN)c1 C11H13NO4
C -1.9696 1.7236 -5.0802
O -2.6044 1.2462 -3.8869
C -1.8752 1.4009 -2.7754
O -0.7845 1.8970 -2.7328
C -2.6543 0.8876 -1.5832
O -1.8558 0.8765 -0.4168
C -0.9148 -0.0946 -0.4058
O -0.8145 -0.9118 -1.2862
C -0.0605 -0.0397 0.8038
C -0.2322 0.9307 1.7873
C 0.5940 0.9192 2.9055
C 1.5829 -0.0473 3.0388
C 1.7656 -1.0184 2.0518
C 2.8598 -2.0471 2.1812
N 2.9453 -2.5491 3.5514
C 0.9342 -1.0082 0.9393
H -1.7452 2.7828 -4.9887
H -1.0479 1.1760 -5.2559
H -2.6806 1.5475 -5.8783
H -3.0413 -0.1030 -1.8101
H -3.4796 1.5653 -1.3813
H -1.0009 1.6796 1.6760
H 0.4662 1.6677 3.6745
H 2.2184 -0.0664 3.9129
H 3.8179 -1.5796 1.9454
H 2.6933 -2.8273 1.4317
H 2.1124 -3.0771 3.7780
H 3.7293 -3.1802 3.6441
H 1.0423 -1.7508 0.1599